# Geometry, calculated (gas phase, Å, at the energy minimum)

## CS(=O)(=O)[C@]1(Cc2ccccc2O)CCCO1, C12H16O4S

33
C12H16O4S
C -3.0158 -0.8895 1.7928
S -1.9552 -1.9326 0.8401
O -1.4440 -2.9459 1.7195
O -2.6366 -2.3136 -0.3654
C -0.5611 -0.8515 0.3647
C -1.0654 0.2636 -0.5524
C 0.0232 1.1472 -1.1044
C 0.4038 1.0306 -2.4429
C 1.3577 1.8671 -3.0057
C 1.9468 2.8520 -2.2190
C 1.5904 2.9839 -0.8853
C 0.6404 2.1335 -0.3237
O 0.3259 2.3323 0.9852
C 0.5334 -1.7492 -0.2145
C 1.4067 -2.0712 0.9975
C 1.2750 -0.8173 1.8416
O -0.0483 -0.2991 1.5698
H -3.4581 -0.1312 1.1546
H -3.7852 -1.5526 2.1816
H -2.4408 -0.4533 2.6040
H -1.6090 -0.1990 -1.3749
H -1.7779 0.8744 0.0077
H -0.0766 0.2760 -3.0534
H 1.6285 1.7599 -4.0458
H 2.6871 3.5159 -2.6423
H 2.0397 3.7371 -0.2539
H 0.0252 1.4885 1.3588
H 0.1182 -2.6344 -0.6923
H 1.0873 -1.1793 -0.9597
H 1.0079 -2.9295 1.5298
H 2.4410 -2.2640 0.7223
H 1.3383 -0.9974 2.9109
H 1.9978 -0.0514 1.5546

Rotational constants (GHz): 0.851, 0.290, 0.278

## c1ccc(/N=N/c2ccccc2)cc1, C12H10N2

24
C12H10N2
C -0.6933 0.5396 -4.4284
C -0.6016 1.5647 -3.4868
C -0.3622 1.2741 -2.1530
C -0.2083 -0.0577 -1.7614
N 0.0471 -0.4701 -0.4238
N -0.0746 0.4436 0.4232
C 0.2038 0.0437 1.7593
C -0.1025 0.9848 2.7374
C 0.1324 0.6956 4.0764
C 0.6854 -0.5285 4.4322
C 1.0001 -1.4655 3.4475
C 0.7611 -1.1878 2.1108
C -0.2853 -1.0824 -2.6994
C -0.5355 -0.7834 -4.0339
H -0.8831 0.7758 -5.4658
H -0.7162 2.5933 -3.7985
H -0.2879 2.0547 -1.4114
H -0.5260 1.9302 2.4295
H -0.1103 1.4241 4.8367
H 0.8760 -0.7539 5.4718
H 1.4370 -2.4136 3.7279
H 1.0004 -1.9006 1.3366
H -0.1529 -2.1015 -2.3650
H -0.6038 -1.5789 -4.7618

Rotational constants (GHz): 2.751, 0.294, 0.267